Bond dissociation enthalpies, calculated (isolated molecules, 298.15 K, from a machine-learned potential, ±0.6 kcal/mol):

**CC(C)(C)c1ccc(C#N)cc1C(F)(F)F**

| bond | radicals formed | bond dissociation enthalpy (kcal/mol) |
| --- | --- | --- |
| C-C | methyl radical, [CH3] + C[C](C)c1ccc(C#N)cc1C(F)(F)F | 72.0 |
| C-C | tert-butyl radical, C[C](C)C + N#Cc1cc[c]c(C(F)(F)F)c1 | 91.7 |
| C-C | CC(C)(C)c1[c]cc(C#N)cc1 + F[C](F)F | 98.9 |
| C-H | [CH2]C(C)(C)c1ccc(C#N)cc1C(F)(F)F + hydrogen atom, [H] | 100.1 |
| C-H | CC(C)(C)c1[c]cc(C#N)cc1C(F)(F)F + hydrogen atom, [H] | 109.8 |
| C-H | CC(C)(C)c1ccc(C#N)[c]c1C(F)(F)F + hydrogen atom, [H] | 114.2 |
| C-H | CC(C)(C)c1c[c]c(C#N)cc1C(F)(F)F + hydrogen atom, [H] | 114.5 |
| C-F | CC(C)(C)c1ccc(C#N)cc1[C](F)F + fluorine atom, [F] | 117.5 |
| C-C | CC(C)(C)c1cc[c]cc1C(F)(F)F + [C]#N | 133.6 |

**CC(C)(C)c1ccc(C(=O)O)c(O)c1**

| bond | radicals formed | bond dissociation enthalpy (kcal/mol) |
| --- | --- | --- |
| C-C | methyl radical, [CH3] + C[C](C)c1ccc(C(=O)O)c(O)c1 | 78.8 |
| O-H | CC(C)(C)c1ccc(C(=O)O)c([O])c1 + hydrogen atom, [H] | 91.9 |
| C-C | tert-butyl radical, C[C](C)C + O=C(O)c1cc[c]cc1O | 98.7 |
| C-H | [CH2]C(C)(C)c1ccc(C(=O)O)c(O)c1 + hydrogen atom, [H] | 102.2 |
| C-O | CC(C)(C)c1ccc([C]=O)c(O)c1 + hydroxyl radical, [OH] | 110.9 |
| O-H | CC(C)(C)c1ccc(C([O])=O)c(O)c1 + hydrogen atom, [H] | 112.5 |
| C-H | CC(C)(C)c1[c]cc(C(=O)O)c(O)c1 + hydrogen atom, [H] | 112.7 |
| C-H | CC(C)(C)c1c[c]c(C(=O)O)c(O)c1 + hydrogen atom, [H] | 113.3 |
| C-H | CC(C)(C)c1[c]c(O)c(C(=O)O)cc1 + hydrogen atom, [H] | 114.0 |
| C-C | CC(C)(C)c1cc[c]c(O)c1 + O=[C]O | 114.0 |
| C-O | CC(C)(C)c1c[c]c(C(=O)O)cc1 + hydroxyl radical, [OH] | 118.2 |